**Calculated deprotonation enthalpies (gas phase, 298.15 K, machine-learned potential, ±2 kJ/mol)**

**CC(C)C1CC(=O)N(C#N)C1**

| ion formed | atom | deprotonation enthalpy (kJ/mol) |
| --- | --- | --- |
| CC(C)C1[CH-]C(=O)N(C#N)C1 | C | 1481 |

**CC(C)C1CC(=O)N(C(C)C)C1**

| ion formed | atom | deprotonation enthalpy (kJ/mol) |
| --- | --- | --- |
| CC(C)C1[CH-]C(=O)N(C(C)C)C1 | C | 1564 |